# Deprotonation enthalpies, computed (gas phase, 298.15 K, ±0.02 eV)

## O=C(O)CCCC[N+](=O)[O-]

ion formed: atom; deprotonation enthalpy (eV)
O=C([O-])CCCC[N+](=O)[O-]: O; 14.592
O=C(O)CCC[CH-][N+](=O)[O-]: C; 15.304
O=C(O)[CH-]CCC[N+](=O)[O-]: C; 15.459

## O=C(O)CCCF

O=C([O-])CCCF: O; 14.810
O=C(O)[CH-]CCF: C; 15.737

## O=C(O)CCCOS(=O)(=O)O

O=C(O)CCCOS(=O)(=O)[O-]: O; 13.629

## O=CCCCBr

O=C[CH-]CCBr: C; 15.371